## Tautomeric equilibria (calculated, isolated molecules, 298.15 K, ±1.8 kJ/mol)

tautomer A	tautomer B	ΔH (A to B) (kJ/mol)	ΔG (A to B) (kJ/mol)	B at equilibrium (%)
NC(=O)C(=O)CCC(=O)C(F)F	NC(O)C(=O)C=CC(O)=C(F)F	160	161	<1
NC(=O)C(=O)CCC(=O)C(F)F	N=C(O)C(O)=CCC(O)=C(F)F	153	159	<1
NC(=O)C(=O)CCC(=O)C(F)F	NC(O)=C(O)C=CC(O)=C(F)F	184	184	<1
NC(=O)C(=O)CCC(=O)C(F)F	N=C(O)C(O)C=CC(O)=C(F)F	169	169	<1
NC(=O)C(=O)CCC=O	N=C(O)C(O)C=CC=O	107	108	<1
NC(=O)C(=O)CCC=O	NC(=O)C(=O)CC=CO	40	41	<1
NC(=O)C(=O)CCC=O	NC(=O)C(O)C=CC=O	44	49	<1
NC(=O)C(=O)CCC=O	N=C(O)C(O)=CCC=O	85	88	<1
NC(=O)CCC(=O)C(N)=O	NC(=O)C=CC(=O)C(N)O	113	111	<1
NC(=O)CCC(=O)C(N)=O	N=C(O)C=CC(O)=C(N)O	168	170	<1
NC(=O)CCC(=O)C(N)=O	N=C(O)C=CC(O)C(=N)O	163	166	<1
NC(=O)CCC(=O)C(N)=O	NC(=O)C(=O)CC=C(N)O	76	82	<1
NC(=O)CCC(=O)C1CC1	N=C(O)CC=C(O)C1CC1	113	114	<1
NC(=O)CCC(=O)C1CC1	N=C(O)CCC(=O)C1CC1	63	61	<1
NC(=O)CCC(=O)C1CC1	NC(O)=CCC(=O)C1CC1	90	91	<1
NC(=O)CCC(=O)C1CC1	NC(=O)CCC(O)=C1CC1	98	97	<1
NC(=O)CCC(=O)S	N=C(O)CCC(O)=S	70	72	<1
NC(=O)CCC(=O)S	N=C(O)CC=C(O)S	120	122	<1
NC(=O)CCC(=O)S	NC(=O)CC=C(O)S	57	58	<1
NC(=O)CCC(=O)S	NC(=O)CCC(O)=S	16	16	<1
NC(=O)CCC(=O)c1ccc(C(F)(F)F)cc1	N=C(O)CCC(=O)c1ccc(C(F)(F)F)cc1	54	57	<1
NC(=O)CCC(=O)c1ccc(C(F)(F)F)cc1	N=C(O)CC=C(O)c1ccc(C(F)(F)F)cc1	90	93	<1
NC(=O)CCC(=O)c1ccc(C(F)(F)F)cc1	NC(O)=CC=C(O)c1ccc(C(F)(F)F)cc1	115	118	<1
NC(=O)CCC(=O)c1ccc(C(F)(F)F)cc1	NC(=O)CC=C(O)c1ccc(C(F)(F)F)cc1	28	30	<1
NC(=O)CCC(N)=O	NC(O)=CC=C(N)O	176	179	<1
NC(=O)CCC(N)=O	NC(=O)CC=C(N)O	86	88	<1
NC(=O)CCC(N)=O	N=C(O)CCC(N)=O	49	52	<1
NC(=O)CCC(N)=O	N=C(O)CCC(=N)O	107	112	<1
NCC(=O)CCC(=O)Cl	NC=C(O)CC=C(O)Cl	102	107	<1
NCC(=O)CCC(=O)Cl	N=CC(O)CCC(=O)Cl	31	34	<1
NCC(=O)CCC(=O)Cl	N=CC(O)CC=C(O)Cl	115	119	<1
NCC(=O)CCC(=O)Cl	NCC(O)=CC=C(O)Cl	107	109	<1